Vibrations, calculated (isolated molecules, harmonic):

N#C[C@H]1CNC[C@H](N(CN)C(=O)Nc2cccnc2)C1, C13H18N6O:

Vibrational wavenumbers, cm⁻¹: 22, 33, 45, 52, 77, 96, 106, 129, 150, 179, 227, 229, 253, 263, 289, 315, 349, 361, 364, 400, 414, 414, 467, 480, 515, 559, 596, 627, 663, 671, 718, 722, 753, 776, 789, 800, 819, 875, 883, 892, 898, 920, 923, 955, 958, 974, 1001, 1003, 1033, 1038, 1048, 1065, 1066, 1134, 1136, 1148, 1159, 1170, 1198, 1200, 1216, 1245, 1260, 1262, 1287, 1308, 1330, 1334, 1343, 1353, 1363, 1367, 1385, 1394, 1398, 1436, 1446, 1476, 1487, 1498, 1505, 1512, 1520, 1533, 1595, 1637, 1642, 1648, 1739, 2283, 3026, 3036, 3048, 3052, 3060, 3070, 3076, 3111, 3111, 3130, 3139, 3181, 3203, 3255, 3457, 3497, 3511, 3588
Zero-point energy: 199.8 kcal/mol
Entropy at 298.15 K (vibrations below 60 cm^-1 counted as 60): 577.6 J/(mol K)
Rotational constants (GHz): 0.815, 0.158, 0.144

N#C[C@H]1CNC[C@@H]1Nc1nccn1CSc1ccnnc1, C13H15N7S:

Vibrational wavenumbers, cm⁻¹: 27, 28, 42, 49, 65, 74, 89, 111, 126, 160, 190, 219, 241, 246, 286, 304, 373, 378, 385, 396, 421, 475, 503, 530, 572, 590, 625, 650, 665, 675, 696, 703, 715, 740, 750, 760, 832, 862, 868, 879, 890, 912, 937, 953, 955, 979, 993, 997, 999, 1013, 1065, 1071, 1088, 1094, 1111, 1113, 1127, 1154, 1156, 1176, 1188, 1213, 1221, 1253, 1282, 1286, 1300, 1308, 1308, 1313, 1321, 1364, 1366, 1397, 1403, 1433, 1452, 1468, 1480, 1514, 1526, 1532, 1560, 1581, 1600, 1600, 2290, 2994, 3017, 3082, 3102, 3115, 3125, 3140, 3147, 3186, 3190, 3203, 3260, 3283, 3539, 3552
Zero-point energy: 178.1 kcal/mol
Entropy at 298.15 K (vibrations below 60 cm^-1 counted as 60): 586.7 J/(mol K)
Rotational constants (GHz): 0.446, 0.239, 0.203

N#C[C@H]1CNC[C@@H]1S, C5H8N2S:

Vibrational wavenumbers, cm⁻¹: 39, 147, 177, 228, 244, 293, 368, 486, 530, 617, 703, 764, 817, 871, 923, 937, 957, 986, 1027, 1057, 1103, 1138, 1184, 1232, 1254, 1290, 1322, 1340, 1350, 1385, 1484, 1495, 1511, 2290, 2701, 3040, 3069, 3077, 3113, 3130, 3142, 3509
Zero-point energy: 80.5 kcal/mol
Entropy at 298.15 K (vibrations below 60 cm^-1 counted as 60): 371.2 J/(mol K)
Rotational constants (GHz): 2.460, 1.371, 1.048

N#C[C@H]1CNCCCC[C@]1(NO)S(N)(=O)=O, C8H16N4O3S:

Vibrational wavenumbers, cm⁻¹: 41, 63, 99, 119, 132, 155, 174, 196, 218, 230, 257, 279, 293, 312, 329, 365, 368, 377, 408, 416, 444, 467, 480, 506, 533, 541, 568, 598, 677, 729, 757, 780, 809, 884, 894, 906, 913, 940, 954, 995, 1018, 1029, 1063, 1084, 1096, 1112, 1136, 1147, 1187, 1198, 1217, 1221, 1272, 1285, 1305, 1313, 1329, 1353, 1382, 1384, 1394, 1400, 1404, 1413, 1418, 1482, 1487, 1493, 1496, 1510, 1520, 1530, 1597, 2281, 2949, 3035, 3045, 3050, 3069, 3076, 3086, 3090, 3099, 3101, 3162, 3484, 3530, 3539, 3641, 3805
Zero-point energy: 166.6 kcal/mol
Entropy at 298.15 K (vibrations below 60 cm^-1 counted as 60): 521.9 J/(mol K)
Rotational constants (GHz): 0.642, 0.464, 0.381

N#C[C@H]1CNCCCC[C@@]1(NO)S(N)(=O)=O, C8H16N4O3S:

Vibrational wavenumbers, cm⁻¹: 40, 71, 112, 130, 150, 167, 200, 213, 224, 233, 247, 276, 297, 320, 326, 346, 377, 395, 418, 424, 436, 467, 471, 500, 512, 544, 559, 615, 635, 683, 759, 785, 804, 831, 888, 897, 917, 948, 983, 1004, 1023, 1051, 1058, 1068, 1087, 1134, 1138, 1165, 1178, 1185, 1212, 1243, 1268, 1287, 1324, 1327, 1349, 1369, 1378, 1389, 1392, 1410, 1418, 1423, 1428, 1481, 1486, 1499, 1501, 1507, 1527, 1580, 1583, 2291, 2965, 3041, 3046, 3055, 3062, 3071, 3079, 3083, 3106, 3108, 3114, 3412, 3541, 3571, 3661, 3757
Zero-point energy: 166.7 kcal/mol
Entropy at 298.15 K (vibrations below 60 cm^-1 counted as 60): 516.2 J/(mol K)
Rotational constants (GHz): 0.729, 0.448, 0.360

N#C[C@H]1CNCN1C(=O)N(/C=N/O)C1CCCCC1, C12H19N5O2:

Vibrational wavenumbers, cm⁻¹: 35, 39, 49, 64, 84, 96, 123, 147, 151, 167, 190, 216, 231, 272, 290, 303, 320, 325, 340, 370, 399, 427, 453, 466, 477, 501, 541, 591, 655, 719, 760, 795, 803, 807, 850, 858, 871, 881, 911, 923, 944, 956, 972, 976, 983, 997, 1011, 1045, 1052, 1079, 1095, 1123, 1129, 1143, 1158, 1178, 1210, 1218, 1229, 1275, 1284, 1293, 1295, 1304, 1317, 1323, 1342, 1343, 1365, 1372, 1372, 1387, 1388, 1396, 1397, 1410, 1447, 1462, 1488, 1491, 1492, 1499, 1499, 1502, 1517, 1537, 1697, 1739, 2285, 3018, 3019, 3028, 3040, 3044, 3062, 3067, 3072, 3078, 3079, 3083, 3101, 3110, 3116, 3125, 3158, 3174, 3511, 3852
Zero-point energy: 201.9 kcal/mol
Entropy at 298.15 K (vibrations below 60 cm^-1 counted as 60): 576.6 J/(mol K)
Rotational constants (GHz): 0.523, 0.271, 0.200